## Vibrations (computed, isolated molecules, harmonic)

### CC[C@H]1C[C@H]2CCCO[C@H]2[C@@H](S(N)(=O)=O)C1, C11H21NO3S

Frequencies (harmonic, cm-1): 59, 70, 89, 116, 121, 143, 173, 194, 237, 240, 259, 260, 299, 317, 350, 359, 394, 415, 442, 462, 473, 497, 514, 538, 580, 650, 680, 705, 781, 807, 843, 864, 875, 881, 888, 900, 936, 953, 960, 998, 1005, 1038, 1046, 1071, 1082, 1106, 1114, 1121, 1130, 1150, 1165, 1179, 1185, 1196, 1233, 1243, 1260, 1274, 1289, 1302, 1313, 1320, 1335, 1360, 1363, 1368, 1380, 1388, 1396, 1398, 1404, 1408, 1414, 1421, 1426, 1483, 1488, 1495, 1496, 1501, 1509, 1512, 1516, 1602, 2988, 3000, 3012, 3018, 3018, 3026, 3030, 3033, 3039, 3048, 3049, 3058, 3073, 3077, 3096, 3106, 3110, 3112, 3121, 3502, 3625
Zero-point energy: 204.3 kcal/mol
Entropy at 298.15 K (vibrations below 60 cm^-1 counted as 60): 518.5 J/(mol K)
Rotational constants (GHz): 0.519, 0.468, 0.283

### CC[C@H]1C[C@H]2CCCO[C@@H]2[C@@H](S(N)(=O)=O)C1, C11H21NO3S

Frequencies (harmonic, cm-1): 55, 67, 86, 98, 131, 148, 163, 200, 236, 249, 257, 266, 309, 328, 334, 368, 381, 406, 443, 457, 475, 485, 511, 528, 577, 586, 608, 712, 780, 821, 851, 861, 871, 883, 897, 907, 926, 960, 969, 1026, 1033, 1048, 1063, 1075, 1094, 1118, 1122, 1134, 1138, 1154, 1162, 1174, 1196, 1198, 1215, 1240, 1257, 1266, 1292, 1303, 1310, 1320, 1334, 1347, 1352, 1371, 1386, 1388, 1395, 1398, 1405, 1408, 1416, 1420, 1422, 1483, 1486, 1494, 1497, 1504, 1510, 1511, 1517, 1602, 2985, 2989, 3000, 3001, 3008, 3019, 3021, 3030, 3038, 3040, 3055, 3058, 3064, 3076, 3092, 3110, 3110, 3116, 3125, 3499, 3623
Zero-point energy: 204.2 kcal/mol
Entropy at 298.15 K (vibrations below 60 cm^-1 counted as 60): 520.7 J/(mol K)
Rotational constants (GHz): 0.514, 0.459, 0.263

### CC(C)(CC#Cc1nc2ccnnc2s1)n1cnnn1, C12H11N7S

Frequencies (harmonic, cm-1): 9, 17, 26, 43, 57, 106, 132, 188, 201, 221, 240, 250, 291, 313, 325, 339, 350, 377, 394, 422, 437, 473, 487, 526, 561, 581, 602, 636, 638, 688, 701, 735, 746, 782, 849, 862, 863, 884, 910, 963, 968, 987, 988, 1005, 1036, 1043, 1046, 1116, 1131, 1142, 1144, 1188, 1191, 1201, 1234, 1240, 1255, 1283, 1316, 1338, 1352, 1365, 1410, 1429, 1438, 1441, 1468, 1493, 1499, 1504, 1505, 1512, 1526, 1569, 1618, 2304, 3047, 3051, 3054, 3103, 3129, 3133, 3135, 3149, 3202, 3220, 3303
Zero-point energy: 143.0 kcal/mol
Entropy at 298.15 K (vibrations below 60 cm^-1 counted as 60): 559.7 J/(mol K)
Rotational constants (GHz): 0.736, 0.140, 0.135

### N#C/C(=C\F)C1CC1, C6H6FN

Frequencies (harmonic, cm-1): 60, 130, 162, 181, 298, 364, 389, 494, 579, 646, 769, 798, 842, 882, 909, 951, 1060, 1070, 1089, 1135, 1197, 1203, 1204, 1251, 1354, 1420, 1474, 1517, 1708, 2279, 3153, 3158, 3168, 3235, 3242, 3254
Zero-point energy: 66.7 kcal/mol
Entropy at 298.15 K (vibrations below 60 cm^-1 counted as 60): 365.6 J/(mol K)
Rotational constants (GHz): 2.951, 1.607, 1.107

### C1CC[C@H]2CCSC[C@H]2SC1, C9H16S2

Frequencies (harmonic, cm-1): 72, 108, 166, 182, 212, 240, 276, 289, 333, 344, 395, 448, 477, 535, 545, 674, 685, 700, 756, 788, 829, 843, 866, 889, 930, 947, 1002, 1023, 1026, 1051, 1062, 1101, 1121, 1127, 1143, 1173, 1192, 1219, 1238, 1253, 1267, 1285, 1293, 1319, 1320, 1334, 1343, 1374, 1377, 1388, 1399, 1405, 1463, 1470, 1482, 1490, 1493, 1498, 1509, 3006, 3016, 3021, 3026, 3035, 3035, 3048, 3054, 3055, 3065, 3072, 3073, 3077, 3098, 3108, 3124
Zero-point energy: 149.6 kcal/mol
Entropy at 298.15 K (vibrations below 60 cm^-1 counted as 60): 423.8 J/(mol K)
Rotational constants (GHz): 1.569, 0.577, 0.480

### C#Cc1cncc(F)c1, C7H4FN

Frequencies (harmonic, cm-1): 134, 136, 236, 358, 378, 470, 479, 530, 544, 603, 638, 671, 710, 711, 905, 924, 961, 975, 1042, 1153, 1182, 1244, 1301, 1335, 1454, 1485, 1614, 1644, 2171, 3192, 3196, 3222, 3462
Zero-point energy: 55.8 kcal/mol
Entropy at 298.15 K (vibrations below 60 cm^-1 counted as 60): 351.7 J/(mol K)
Rotational constants (GHz): 3.529, 1.192, 0.891